## Bond dissociation enthalpy by substituent, calculated (gas phase, 298.15 K, from a machine-learned potential, ±2 kJ/mol)

| substituent | molecule | product | bond dissociation enthalpy (kJ/mol) |
| --- | --- | --- | --- |
| dihydroxyboryl | O=CCC(CCO)B(O)O | O=CC[CH]B(O)O + [CH2]CO | 354.6 |
| methoxy | COC(CC=O)CCO | CO[CH]CC=O + [CH2]CO | 358.2 |
| dimethylphosphino | CP(C)C(CC=O)CCO | CP(C)[CH]CC=O + [CH2]CO | 358.4 |
| cyclobutyl | O=CCC(CCO)C1CCC1 | O=CC[CH]C1CCC1 + [CH2]CO | 366.4 |
| H | O=CCCCCO | [CH2]CC=O + [CH2]CO | 373.4 |
| methyl | CC(CC=O)CCO | C[CH]CC=O + [CH2]CO | 375.9 |
| aminomethyl | NCC(CC=O)CCO | NC[CH]CC=O + [CH2]CO | 380.2 |
| trifluoromethoxy | O=CCC(CCO)OC(F)(F)F | O=CC[CH]OC(F)(F)F + [CH2]CO | 384.3 |